Relaxed molecules: calculated positions (Å); atoms in the order of the SMILES, hydrogens last

# C=C[C@@H](CF)OC/C=C\C(F)F

| atom | x (Å) | y (Å) | z (Å) |
| --- | --- | --- | --- |
| C1 | -1.253 | -2.045 | -0.194 |
| C2 | -1.654 | -1.134 | -1.078 |
| C3 | -1.175 | 0.293 | -1.079 |
| C4 | -2.238 | 1.186 | -0.484 |
| F5 | -1.921 | 2.514 | -0.699 |
| O6 | -0.007 | 0.474 | -0.307 |
| C7 | 1.167 | 0.109 | -0.997 |
| C8 | 2.348 | 0.048 | -0.091 |
| C9 | 2.415 | 0.204 | 1.231 |
| C10 | 1.292 | 0.511 | 2.166 |
| F11 | 1.808 | 1.105 | 3.278 |
| F12 | 0.704 | -0.650 | 2.591 |
| H13 | -0.528 | -1.800 | 0.570 |
| H14 | -1.642 | -3.051 | -0.221 |
| H15 | -2.385 | -1.391 | -1.836 |
| H16 | -0.990 | 0.625 | -2.108 |
| H17 | -3.205 | 0.989 | -0.945 |
| H18 | -2.297 | 1.014 | 0.590 |
| H19 | 1.044 | -0.875 | -1.465 |
| H20 | 1.361 | 0.829 | -1.801 |
| H21 | 3.270 | -0.189 | -0.610 |
| H22 | 3.371 | 0.085 | 1.724 |
| H23 | 0.518 | 1.150 | 1.762 |

Bonds of each atom but hydrogen, with their lengths:
C1: C2 1.331, H13 1.081, H14 1.079
C2: C1 1.331, C3 1.505, H15 1.084
C3: C2 1.505, C4 1.510, O6 1.412, H16 1.097
C4: C3 1.510, F5 1.382, H17 1.089, H18 1.089
F5: C4 1.382
O6: C3 1.412, C7 1.410
C7: O6 1.410, C8 1.490, H19 1.097, H20 1.097
C8: C7 1.490, C9 1.333, H21 1.084
C9: C8 1.333, C10 1.493, H22 1.082
C10: C9 1.493, F11 1.362, F12 1.369, H23 1.082
F11: C10 1.362
F12: C10 1.369

C3 [C@@H]: H16, C4, O6 clockwise seen from C2
C8=C9 Z: C7 and C10 on the same side

# COCCNC(=O)[C@@H](N)Cc1ccccc1

| atom | x (Å) | y (Å) | z (Å) |
| --- | --- | --- | --- |
| C1 | -4.234 | 1.421 | 0.868 |
| O2 | -2.852 | 1.362 | 0.596 |
| C3 | -2.095 | 2.054 | 1.567 |
| C4 | -0.638 | 1.866 | 1.231 |
| N5 | -0.320 | 0.457 | 1.194 |
| C6 | 0.872 | -0.024 | 1.608 |
| O7 | 1.727 | 0.670 | 2.140 |
| C8 | 1.127 | -1.516 | 1.375 |
| N9 | 0.019 | -2.329 | 0.905 |
| C10 | 2.317 | -1.657 | 0.411 |
| C11 | 2.004 | -1.122 | -0.961 |
| C12 | 1.509 | -1.959 | -1.962 |
| C13 | 1.169 | -1.452 | -3.213 |
| C14 | 1.323 | -0.098 | -3.481 |
| C15 | 1.824 | 0.746 | -2.493 |
| C16 | 2.161 | 0.238 | -1.243 |
| H17 | -4.590 | 2.455 | 0.877 |
| H18 | -4.744 | 0.872 | 0.082 |
| H19 | -4.462 | 0.965 | 1.836 |
| H20 | -2.351 | 3.119 | 1.563 |
| H21 | -2.309 | 1.650 | 2.564 |
| H22 | -0.003 | 2.330 | 1.982 |
| H23 | -0.422 | 2.329 | 0.265 |
| H24 | -0.930 | -0.140 | 0.667 |
| H25 | 1.443 | -1.904 | 2.344 |
| H26 | -0.240 | -2.101 | -0.047 |
| H27 | -0.795 | -2.250 | 1.497 |
| H28 | 3.159 | -1.119 | 0.841 |
| H29 | 2.570 | -2.715 | 0.352 |
| H30 | 1.396 | -3.017 | -1.758 |
| H31 | 0.790 | -2.116 | -3.978 |
| H32 | 1.064 | 0.298 | -4.452 |
| H33 | 1.957 | 1.799 | -2.697 |
| H34 | 2.549 | 0.895 | -0.476 |

Bonds of each atom but hydrogen, with their lengths:
C1: O2 1.410, H17 1.094, H18 1.086, H19 1.094
O2: C1 1.410, C3 1.412
C3: O2 1.412, C4 1.507, H20 1.095, H21 1.097
C4: C3 1.507, N5 1.445, H22 1.087, H23 1.093
N5: C4 1.445, C6 1.350, H24 1.003
C6: N5 1.350, O7 1.223, C8 1.531
O7: C6 1.223
C8: C6 1.531, N9 1.452, C10 1.538, H25 1.091
N9: C8 1.452, H26 1.013, H27 1.010
C10: C8 1.538, C11 1.506, H28 1.088, H29 1.089
C11: C10 1.506, C12 1.396, C16 1.398
C12: C11 1.396, C13 1.392, H30 1.083
C13: C12 1.392, C14 1.389, H31 1.082
C14: C13 1.389, C15 1.393, H32 1.080
C15: C14 1.393, C16 1.391, H33 1.081
C16: C11 1.398, C15 1.391, H34 1.082

C8 [C@@H]: H25, N9, C10 clockwise seen from C6

# N[C@@](O)(CO)c1ccccc1

| atom | x (Å) | y (Å) | z (Å) |
| --- | --- | --- | --- |
| N1 | -0.646 | 0.289 | -2.275 |
| C2 | -0.998 | 0.352 | -0.883 |
| O3 | -1.658 | 1.575 | -0.587 |
| C4 | -1.978 | -0.787 | -0.595 |
| O5 | -2.519 | -0.669 | 0.711 |
| C6 | 0.260 | 0.186 | -0.042 |
| C7 | 0.563 | 1.072 | 0.988 |
| C8 | 1.704 | 0.886 | 1.765 |
| C9 | 2.550 | -0.188 | 1.520 |
| C10 | 2.253 | -1.077 | 0.490 |
| C11 | 1.116 | -0.891 | -0.285 |
| H12 | -1.452 | 0.547 | -2.832 |
| H13 | 0.087 | 0.956 | -2.477 |
| H14 | -2.245 | 1.394 | 0.156 |
| H15 | -2.818 | -0.707 | -1.283 |
| H16 | -1.485 | -1.748 | -0.746 |
| H17 | -1.820 | -0.874 | 1.338 |
| H18 | -0.085 | 1.918 | 1.165 |
| H19 | 1.932 | 1.584 | 2.558 |
| H20 | 3.437 | -0.331 | 2.121 |
| H21 | 2.910 | -1.912 | 0.288 |
| H22 | 0.893 | -1.571 | -1.096 |

Bonds of each atom but hydrogen, with their lengths:
N1: C2 1.437, H12 1.013, H13 1.011
C2: N1 1.437, O3 1.421, C4 1.530, C6 1.522
O3: C2 1.421, H14 0.964
C4: C2 1.530, O5 1.419, H15 1.089, H16 1.091
O5: C4 1.419, H17 0.961
C6: C2 1.522, C7 1.392, C11 1.397
C7: C6 1.392, C8 1.393, H18 1.080
C8: C7 1.393, C9 1.389, H19 1.081
C9: C8 1.389, C10 1.393, H20 1.081
C10: C9 1.393, C11 1.389, H21 1.082
C11: C6 1.397, C10 1.389, H22 1.082

# CC#CC(=O)CC(=O)P(C)C

| atom | x (Å) | y (Å) | z (Å) |
| --- | --- | --- | --- |
| C1 | 2.313 | 1.334 | -3.489 |
| C2 | 1.258 | 1.420 | -2.488 |
| C3 | 0.369 | 1.483 | -1.673 |
| C4 | -0.644 | 1.522 | -0.641 |
| O5 | -1.825 | 1.642 | -0.890 |
| C6 | -0.126 | 1.381 | 0.776 |
| C7 | 0.390 | -0.030 | 1.058 |
| O8 | 1.510 | -0.206 | 1.487 |
| P9 | -0.710 | -1.454 | 0.618 |
| C10 | -2.285 | -0.904 | 1.391 |
| C11 | -0.081 | -2.655 | 1.846 |
| H12 | 1.902 | 1.432 | -4.491 |
| H13 | 2.822 | 0.375 | -3.412 |
| H14 | 3.046 | 2.123 | -3.333 |
| H15 | -0.949 | 1.607 | 1.455 |
| H16 | 0.704 | 2.065 | 0.945 |
| H17 | -2.703 | -0.078 | 0.818 |
| H18 | -2.158 | -0.606 | 2.432 |
| H19 | -2.988 | -1.734 | 1.347 |
| H20 | -0.670 | -3.568 | 1.779 |
| H21 | 0.954 | -2.887 | 1.607 |
| H22 | -0.129 | -2.262 | 2.860 |

Bonds of each atom but hydrogen, with their lengths:
C1: C2 1.457, H12 1.087, H13 1.088, H14 1.088
C2: C1 1.457, C3 1.208
C3: C2 1.208, C4 1.447
C4: C3 1.447, O5 1.213, C6 1.515
O5: C4 1.213
C6: C4 1.515, C7 1.529, H15 1.091, H16 1.089
C7: C6 1.529, O8 1.212, P9 1.852
O8: C7 1.212
P9: C7 1.852, C10 1.839, C11 1.829
C10: P9 1.839, H17 1.089, H18 1.090, H19 1.089
C11: P9 1.829, H20 1.089, H21 1.087, H22 1.089

# N#C/C=C/C=C/c1ccco1

| atom | x (Å) | y (Å) | z (Å) |
| --- | --- | --- | --- |
| N1 | -3.283 | -0.057 | 4.806 |
| C2 | -2.890 | -0.171 | 3.720 |
| C3 | -2.428 | -0.318 | 2.381 |
| C4 | -1.180 | 0.029 | 2.011 |
| C5 | -0.691 | -0.107 | 0.665 |
| C6 | 0.558 | 0.256 | 0.311 |
| C7 | 1.094 | 0.151 | -1.017 |
| C8 | 2.314 | 0.472 | -1.536 |
| C9 | 2.263 | 0.148 | -2.924 |
| C10 | 1.018 | -0.345 | -3.145 |
| O11 | 0.291 | -0.354 | -1.999 |
| H12 | -3.132 | -0.722 | 1.666 |
| H13 | -0.503 | 0.430 | 2.757 |
| H14 | -1.363 | -0.511 | -0.083 |
| H15 | 1.232 | 0.661 | 1.055 |
| H16 | 3.141 | 0.889 | -0.989 |
| H17 | 3.040 | 0.266 | -3.658 |
| H18 | 0.518 | -0.717 | -4.019 |

Bonds of each atom but hydrogen, with their lengths:
N1: C2 1.161
C2: N1 1.161, C3 1.424
C3: C2 1.424, C4 1.347, H12 1.082
C4: C3 1.347, C5 1.439, H13 1.084
C5: C4 1.439, C6 1.348, H14 1.084
C6: C5 1.348, C7 1.436, H15 1.083
C7: C6 1.436, C8 1.364, O11 1.365
C8: C7 1.364, C9 1.426, H16 1.076
C9: C8 1.426, C10 1.357, H17 1.075
C10: C9 1.357, O11 1.357, H18 1.073
O11: C7 1.365, C10 1.357

C3=C4 E: C2 and C5 on opposite sides
C5=C6 E: C4 and C7 on opposite sides

# C=C/C=C\N[C@@H](C=C)N(C)C

| atom | x (Å) | y (Å) | z (Å) |
| --- | --- | --- | --- |
| C1 | 1.521 | -0.931 | 3.915 |
| C2 | 1.190 | -0.539 | 2.676 |
| C3 | 0.459 | 0.671 | 2.367 |
| C4 | 0.146 | 1.091 | 1.123 |
| N5 | 0.517 | 0.507 | -0.067 |
| C6 | -0.212 | 0.754 | -1.294 |
| C7 | 0.690 | 0.599 | -2.490 |
| C8 | 2.020 | 0.568 | -2.452 |
| N9 | -1.422 | -0.038 | -1.509 |
| C10 | -2.462 | 0.269 | -0.542 |
| C11 | -1.163 | -1.468 | -1.532 |
| H12 | 1.256 | -0.335 | 4.778 |
| H13 | 2.059 | -1.852 | 4.088 |
| H14 | 1.485 | -1.179 | 1.851 |
| H15 | 0.141 | 1.292 | 3.193 |
| H16 | -0.418 | 2.006 | 0.998 |
| H17 | 0.972 | -0.389 | -0.011 |
| H18 | -0.546 | 1.794 | -1.245 |
| H19 | 0.167 | 0.534 | -3.437 |
| H20 | 2.559 | 0.649 | -1.518 |
| H21 | 2.595 | 0.478 | -3.362 |
| H22 | -2.207 | -0.047 | 0.478 |
| H23 | -2.652 | 1.342 | -0.536 |
| H24 | -3.380 | -0.238 | -0.838 |
| H25 | -2.074 | -1.986 | -1.823 |
| H26 | -0.854 | -1.860 | -0.552 |
| H27 | -0.388 | -1.697 | -2.261 |

Bonds of each atom but hydrogen, with their lengths:
C1: C2 1.341, H12 1.082, H13 1.081
C2: C1 1.341, C3 1.447, H14 1.085
C3: C2 1.447, C4 1.350, H15 1.081
C4: C3 1.350, N5 1.377, H16 1.082
N5: C4 1.377, C6 1.448, H17 1.006
C6: N5 1.448, C7 1.506, N9 1.462, H18 1.093
C7: C6 1.506, C8 1.331, H19 1.084
C8: C7 1.331, H20 1.081, H21 1.080
N9: C6 1.462, C10 1.453, C11 1.453
C10: N9 1.453, H22 1.098, H23 1.090, H24 1.090
C11: N9 1.453, H25 1.088, H26 1.100, H27 1.088

C6 [C@@H]: H18, C7, N9 clockwise seen from N5
C3=C4 Z: C2 and N5 on the same side